# Computed enthalpies of homolysis of COC(=O)c1c(N)cccc1Cc1ccccc1 (gas phase, 298.15 K, ±3 kJ/mol)

bond: radicals formed; enthalpy of homolysis (kJ/mol)
- C-O: [CH3] (methyl radical) + Nc1cccc(Cc2ccccc2)c1C([O])=O; 364.8
- C-O: C[O] (methoxy radical) + Nc1cccc(Cc2ccccc2)c1[C]=O; 406.0
- C-C: CO[C]=O + Nc1[c]c(Cc2ccccc2)ccc1; 455.5
- C-N: COC(=O)c1[c]cccc1Cc1ccccc1 + [NH2] (amino radical); 446.1
- C-C: COC(=O)c1[c]cccc1N + [CH2]c1ccccc1 (benzyl radical); 369.2
- C-C: [CH2]c1cccc(N)c1C(=O)OC + [c]1ccccc1 (phenyl radical); 386.3
- C-H: [CH2]OC(=O)c1c(N)cccc1Cc1ccccc1 + [H] (hydrogen atom); 417.3
- N-H: COC(=O)c1c([NH])cccc1Cc1ccccc1 + [H] (hydrogen atom); 396.0
- C-H: COC(=O)c1c(N)[c]ccc1Cc1ccccc1 + [H] (hydrogen atom); 475.2
- C-H: COC(=O)c1c(N)c[c]cc1Cc1ccccc1 + [H] (hydrogen atom); 470.2
- C-H: COC(=O)c1c(Cc2ccccc2)[c]ccc1N + [H] (hydrogen atom); 475.3
- C-H: COC(=O)c1c(N)cccc1[CH]c1ccccc1 + [H] (hydrogen atom); 354.7
- C-H: COC(=O)c1c(N)cccc1Cc1[c]cccc1 + [H] (hydrogen atom); 472.4
- C-H: COC(=O)c1c(N)cccc1Cc1c[c]ccc1 + [H] (hydrogen atom); 470.0
- C-H: COC(=O)c1c(N)cccc1Cc1cc[c]cc1 + [H] (hydrogen atom); 472.3